**Calculated geometry (isolated molecules, Å, at the energy minimum)**

44
C14H27N3
H 0.344 1.847 4.621
H 0.518 -1.442 0.984
H -2.206 -0.656 -0.155
H 1.539 0.308 -0.073
C 0.307 -1.144 -2.103
N -0.866 -1.951 -2.306
H -1.673 -3.513 -3.422
C 0.457 0.427 -0.142
C -0.639 0.070 2.036
H -1.717 0.256 2.029
C -0.064 0.154 -1.517
H 2.302 -0.074 -3.893
H 1.340 -2.685 -0.990
H -0.948 2.038 0.206
H -1.135 2.814 4.786
H -1.121 0.370 -1.586
H 1.130 3.652 3.038
H 0.057 4.086 1.690
H -1.908 -1.952 0.966
N -0.604 2.439 2.808
H -2.260 -2.923 -1.127
H 2.491 0.580 -2.258
H 2.320 -1.256 -1.265
C 0.079 3.718 2.713
H -0.016 -3.827 -2.885
C -0.659 2.030 4.201
N 0.485 0.090 -2.878
C 1.563 -1.896 -1.707
C 1.838 0.556 -3.134
H 1.109 1.310 2.329
H 2.003 -2.367 -2.588
H -0.429 4.444 3.345
H -0.407 -0.501 2.934
H 1.772 1.568 -3.531
H -0.610 -3.226 -0.621
C -1.457 -1.395 0.138
C -1.292 -2.439 -0.986
H -0.333 -2.655 -4.187
H -1.247 1.122 4.308
H 0.742 2.561 0.223
C -0.226 -0.676 0.750
C -0.705 -3.047 -3.242
C 0.066 1.753 0.500
C 0.061 1.432 1.993
SMILES: CN(C)[C@H]1C[C@H]2CCN(C)[C@]3(C)[C@@H]([C@H]2C1)[N@@]3C

44
C14H27N3
H -0.471 4.113 1.562
N 1.566 -3.309 -0.965
C -0.898 0.909 -1.633
C 0.585 0.062 0.346
H -1.785 4.399 0.393
C -2.809 1.841 1.142
H 0.200 -2.031 0.809
H -0.097 4.608 -0.093
H -1.513 2.100 3.909
H -3.090 2.755 1.666
C -1.307 1.712 1.033
C 2.471 -3.904 0.003
H -3.254 0.998 1.665
H 3.504 -3.535 -0.109
H -1.983 2.768 -1.507
H -0.988 0.836 -2.720
H 2.008 -4.790 -2.362
H -1.750 0.363 -1.219
H -3.251 1.880 0.145
N -0.506 1.413 2.215
C 1.970 -3.703 -2.304
H 2.548 -1.443 -1.017
H 0.867 -1.158 -2.812
H -2.075 0.507 3.374
H 1.250 -3.350 -3.037
H 1.361 0.751 0.673
C -0.981 2.383 -1.256
H 2.481 -4.985 -0.132
C -1.198 1.155 3.468
H -0.400 -1.717 -1.712
H -1.298 -0.439 1.409
H 2.138 -3.692 1.015
C 1.539 -1.859 -0.832
C 0.396 0.234 -1.196
C -0.766 4.004 0.520
C 1.047 -1.394 0.539
H 1.227 0.845 -1.558
H 1.795 -1.483 1.325
C 0.550 -1.175 -1.770
H -0.498 0.679 4.151
H 2.963 -3.309 -2.572
C -0.639 0.393 1.167
H -0.269 2.953 -1.859
N -0.636 2.614 0.138
SMILES: CN(C)[C@H]1C[C@H]2CCN(C)[C@@]3(C)[C@@H]([C@H]2C1)[N@]3C

22
C9H10O3
C -0.740 -0.933 1.557
O -0.604 -1.398 -1.868
H -2.419 -1.801 0.573
C -1.171 -0.979 -0.901
H 2.641 -0.007 1.170
C 0.802 1.286 -1.120
O -1.822 0.226 -0.874
H 2.049 1.513 1.838
H -1.096 0.078 1.708
C 0.180 -1.449 2.370
C -1.572 1.171 -1.863
H 0.577 -0.878 3.196
H 0.129 0.670 -3.010
C 2.464 1.044 0.948
O -2.486 1.794 -2.300
C 1.550 1.179 -0.180
H 0.552 -2.456 2.233
H -0.899 -2.678 0.315
H 3.419 1.516 0.726
H -0.086 2.391 -2.688
C -1.344 -1.691 0.412
C -0.123 1.401 -2.242
SMILES: C=CCC(=O)OC(=O)CC#CC

29
C11H15NO2
H 1.373 -1.110 3.062
H -1.980 2.597 -2.633
H 1.264 0.928 0.939
H 2.490 -1.200 -1.485
H -2.582 -0.133 1.676
H 0.397 -1.550 -1.356
H -1.226 0.568 0.811
O 2.204 -2.063 0.896
C 2.535 -0.383 -0.766
H -1.610 1.118 2.447
N 1.434 0.027 1.352
C -1.461 1.689 -2.359
C -1.442 -0.688 -2.037
H 3.573 -0.079 -0.651
C 0.774 -0.333 2.593
C -0.131 1.756 -1.974
H -1.042 -1.164 3.339
H 0.400 2.696 -1.942
C -0.104 -0.639 -1.645
C -0.652 -0.824 2.377
H -1.945 -1.644 -2.053
C -1.567 0.244 1.795
C 2.029 -0.900 0.575
C 0.547 0.591 -1.617
H -3.163 0.414 -2.689
C -2.125 0.465 -2.392
H 0.780 0.544 3.241
H -0.620 -1.695 1.722
O 1.848 0.767 -1.226
SMILES: CCCNC(=O)COc1ccccc1

33
C12H17N3O
C 0.559 -0.473 4.276
H -0.297 -0.551 4.940
H -0.335 -2.440 0.887
C -0.644 -0.674 -0.264
N -2.203 -0.914 -2.093
H -0.826 3.108 -2.000
H 2.234 -0.620 -0.079
H 1.070 -0.132 -2.191
H 1.293 0.176 4.750
H 1.021 2.117 -3.106
C 1.621 0.654 -1.672
H 0.999 -1.458 4.131
N -1.342 1.149 -1.809
H 1.265 -1.147 1.943
N 0.603 -0.399 1.851
H -3.061 -2.749 -2.386
H -0.103 1.119 0.754
C 0.344 0.156 0.538
C -0.850 -2.010 0.039
H -1.890 -3.837 -0.466
C 1.691 0.324 -0.186
H 1.636 2.811 -1.616
C -1.368 -0.154 -1.367
C 1.013 2.008 -2.019
H 2.636 0.624 -2.072
C -0.416 2.223 -1.515
C -2.371 -2.193 -1.764
H -1.884 1.241 -2.651
H -0.421 2.451 -0.453
C -1.721 -2.799 -0.705
O -0.631 1.137 2.971
H 2.268 1.085 0.346
C 0.109 0.169 2.987
SMILES: CC(=O)N[C@H]1CCCCNc2ncccc21

27
C10H9NO5S2
C 2.062 -0.334 -1.159
O -2.927 1.975 -1.165
C 3.121 -3.772 0.838
H -1.913 2.733 1.351
C -0.238 0.540 -0.795
H -3.704 2.665 1.460
H 4.083 -3.674 0.351
C 0.082 3.027 -1.015
S -2.899 1.105 -0.028
N 3.069 -0.177 -1.710
H 3.223 -3.731 1.918
O 2.350 -2.651 0.376
H -0.887 1.792 -2.408
H 2.632 -4.699 0.554
C 1.115 -2.587 0.863
S -1.224 -1.194 0.858
C -0.047 1.699 -1.719
H 0.852 1.556 -2.323
O -0.023 3.184 0.176
C -2.783 2.087 1.428
C 0.383 -1.411 0.345
C 0.781 -0.424 -0.536
H -2.719 1.426 2.288
H 0.281 3.881 -1.682
O -3.922 0.126 0.174
O 0.626 -3.374 1.633
C -1.371 0.232 -0.077
SMILES: COC(=O)c1sc(S(C)(=O)=O)c(CC=O)c1C#N